## Torsional profiles of C=C(C)[C@@H]1C(=O)N[C@@H]1[SiH3] (computed, gas phase, the rest relaxed at each angle, atoms numbered as in the SMILES, hydrogens last, ±0.4 kJ/mol)

C1-C2-C4-C5 angle (degrees)	relative energy (kJ/mol)
-150	4
-120	10
-90	18
-60	20
-30	6
0	0
30	5
60	15
90	15
120	8
150	6
180	4